## Enthalpies of isomers, computed (gas phase, 298.15 K)

### C8H5ClO (±0.5 kcal/mol)

isomer: relative enthalpy (kcal/mol)
Clc1ccc2ccoc2c1: 0.0
C#Cc1cc(O)cc(Cl)c1: 31.1
C#Cc1ccc(O)cc1Cl: 31.6

### C5H10O2S (±0.18 kcal/mol)

C[C@H]1C[C@@H]1S(C)(=O)=O: 0.0
C[C@H]1C[C@H]1S(C)(=O)=O: 1.8